Torsional energies, calculated (gas phase, the rest relaxed at each angle, atoms numbered as in the SMILES, hydrogens last, ±0.1 kcal/mol)

CO/C=C/C=C=O

C3-C4-C5-C6 angle (degrees): energy (kcal/mol)
-150: 0.9
-120: 2.4
-90: 2.1
-60: 1.2
-30: 1.2
0: 1.9
30: 1.2
60: 1.2
90: 2.1
120: 2.4
150: 0.9
180: 0.0

CC[C@@H](C)S(C)(=O)=O

C2-C3-S5-C6 angle (degrees): energy (kcal/mol)
-150: 2.4
-120: 4.3
-90: 1.3
-60: 0.0
-30: 2.2
0: 4.4
30: 1.9
60: 0.1
90: 1.5
120: 3.4
150: 1.0
180: 0.1

N#CCc1ccon1

C2-C3-C4-C5 angle (degrees): energy (kcal/mol)
-150: 2.3
-120: 2.2
-90: 1.2
-60: 0.2
-30: 0.1
0: 0.3
30: 0.1
60: 0.2
90: 1.2
120: 2.2
150: 2.3
180: 2.0

Nc1ccc(C2=NNCC2)cc1

C4-C5-C6-N7 angle (degrees): energy (kcal/mol)
-150: 1.0
-120: 3.6
-90: 5.4
-60: 3.7
-30: 0.9
0: 0.0
30: 0.9
60: 3.7
90: 5.4
120: 3.6
150: 1.0
180: 0.0

O=c1ccoc(-c2cccs2)c1

O5-C6-C7-C8 angle (degrees): energy (kcal/mol)
-150: 0.6
-120: 2.4
-90: 4.0
-60: 2.7
-30: 0.6
0: 0.0
30: 0.6
60: 2.7
90: 4.0
120: 2.4
150: 0.6
180: 0.2

CC(=O)CC1=CC(=O)OC1=O

C2-C4-C5-C6 angle (degrees): energy (kcal/mol)
-150: 2.3
-120: 0.4
-90: 0.4
-60: 0.4
-30: 0.0
0: 0.0
30: 0.0
60: 0.4
90: 0.4
120: 0.4
150: 2.3
180: 4.4